Electron affinities of radicals, calculated (isolated molecules, 298.15 K, from a machine-learned potential, ±2 kJ/mol)

radical,anion,electron affinity (kJ/mol)
[O]S(=O)(=O)OC=CCO,O=S(=O)([O-])OC=CCO,505.2
[O]CC=CC[N+](=O)[O-],O=[N+]([O-])CC=CC[O-],257.3